Calculated positions (Å), displacements from the relaxed shape (Å), forces (eV/Å, ±0.009) and work on the way back, half of force times distance (eV), distorted molecules. Atoms in the order of the SMILES, hydrogens last

O=C(O)CCSSCC(=O)O:

atom	x (Å)	y (Å)	z (Å)	dx (Å)	dy (Å)	dz (Å)	Fx (eV/Å)	Fy (eV/Å)	Fz (eV/Å)	work (eV)
O1	2.555	0.998	-1.622	-0.077	-0.113	-0.010	2.826	1.478	0.061	0.193
C2	1.787	1.829	-1.277	0.104	0.051	0.015	-7.215	-1.569	0.156	0.414
O3	1.785	3.193	-0.893	-0.003	0.109	0.078	-6.983	-4.024	-0.182	0.216
C4	0.199	1.222	-1.184	-0.062	-0.081	0.023	3.392	3.066	-5.854	0.297
C5	0.269	-0.234	-1.421	0.110	-0.054	0.065	-13.143	9.272	-14.243	1.436
S6	-1.607	-0.673	-1.364	-0.057	0.121	0.126	2.288	-2.162	-2.582	0.359
S7	-2.295	-0.314	0.350	0.062	-0.149	0.085	-2.253	3.756	1.635	0.280
C8	-1.856	-1.439	1.625	0.031	0.015	0.195	-6.678	-3.070	-5.454	0.658
C9	-0.587	-1.341	1.913	-0.115	0.009	-0.033	15.031	1.933	5.464	0.946
O10	0.427	-0.494	1.657	0.079	0.035	0.023	-6.249	-4.541	0.712	0.318
O11	-0.168	-2.464	2.934	0.061	-0.133	0.099	-2.533	2.272	-2.895	0.372
H12	2.622	3.253	-0.989	-0.102	-0.054	0.064	9.726	2.584	-0.584	0.584
H13	-0.427	1.854	-1.952	-0.090	-0.030	-0.041	1.164	-1.419	1.307	0.058
H14	0.006	1.601	-0.300	0.120	0.071	-0.091	-1.842	0.903	4.712	0.293
H15	0.719	-0.578	-0.823	-0.035	0.167	-0.046	10.812	-9.352	14.229	1.297
H16	0.501	-0.462	-2.463	-0.011	-0.048	0.027	0.234	-0.127	0.417	-0.007
H17	-1.942	-2.424	0.954	0.087	0.012	-0.024	-0.046	1.116	2.095	0.020
H18	-2.694	-1.300	2.288	-0.125	0.085	0.009	0.387	-0.551	0.894	0.044
H19	0.707	-2.210	3.177	0.024	0.007	0.048	1.084	0.435	0.111	-0.017

Sum of the work: 7.760 eV. Energy above the relaxed shape: 7.501 eV

C=C[C@H](CC)N/C=C\N:

atom	x (Å)	y (Å)	z (Å)	dx (Å)	dy (Å)	dz (Å)	Fx (eV/Å)	Fy (eV/Å)	Fz (eV/Å)	work (eV)
C1	1.563	1.631	1.136	-0.003	-0.160	-0.146	2.942	7.494	7.267	1.134
C2	0.431	1.388	0.715	0.000	0.000	0.000	-5.356	-2.810	-3.494	0.000
C3	0.337	0.296	-0.308	0.000	0.000	0.000	-0.773	-0.250	-0.419	0.000
C4	-0.151	0.835	-1.651	0.000	0.000	0.000	0.011	-0.062	0.001	0.000
C5	0.820	1.817	-2.288	0.000	0.000	0.000	-0.032	-0.017	0.001	0.000
N6	-0.609	-0.715	0.156	0.000	0.000	0.000	-0.002	-0.044	-0.050	0.000
C7	-0.198	-1.488	1.261	0.000	0.000	0.000	-0.012	0.035	-0.059	0.000
C8	-0.888	-2.561	1.658	0.000	0.000	0.000	-0.003	-0.047	0.050	0.000
N9	-2.031	-3.008	0.965	0.000	0.000	0.000	0.003	-0.028	0.010	0.000
H10	2.511	1.324	1.034	0.000	0.000	0.000	2.806	-1.782	-1.079	0.000
H11	1.582	2.593	2.004	0.000	0.000	0.000	0.129	-2.629	-2.355	0.000
H12	-0.512	1.854	0.980	0.000	0.000	0.000	0.306	0.124	0.166	0.000
H13	1.341	-0.130	-0.451	0.000	0.000	0.000	-0.018	0.002	0.005	0.000
H14	-0.304	-0.015	-2.323	0.000	0.000	0.000	-0.013	0.016	-0.022	0.000
H15	-1.127	1.302	-1.502	0.000	0.000	0.000	0.005	-0.007	-0.008	0.000
H16	0.955	2.698	-1.663	0.000	0.000	0.000	0.007	0.017	0.005	0.000
H17	0.458	2.143	-3.261	0.000	0.000	0.000	0.001	0.008	-0.005	0.000
H18	1.799	1.359	-2.430	0.000	0.000	0.000	0.015	-0.007	-0.008	0.000
H19	-0.906	-1.308	-0.609	0.000	0.000	0.000	-0.013	-0.041	0.008	0.000
H20	0.676	-1.156	1.799	0.000	0.000	0.000	0.006	-0.006	0.015	0.000
H21	-0.549	-3.159	2.489	0.000	0.000	0.000	-0.011	0.009	-0.013	0.000
H22	-2.607	-3.624	1.517	0.000	0.000	0.000	0.012	0.008	-0.005	0.000
H23	-2.591	-2.237	0.628	0.000	0.000	0.000	-0.008	0.021	-0.012	0.000

Sum of the work: 1.134 eV. Energy above the relaxed shape: 1.278 eV

CC(=O)N[C@H]1CC[C@H](CC#N)C1=O:

atom	x (Å)	y (Å)	z (Å)	dx (Å)	dy (Å)	dz (Å)	Fx (eV/Å)	Fy (eV/Å)	Fz (eV/Å)	work (eV)
C1	-2.657	1.298	2.397	0.056	0.012	-0.056	-2.745	-2.027	2.563	0.161
C2	-1.699	0.573	1.597	0.001	-0.021	0.015	1.552	-0.953	-1.899	0.003
O3	-1.969	-0.446	0.952	-0.005	-0.043	0.022	0.348	0.897	0.624	0.013
N4	-0.426	1.115	1.548	0.027	-0.022	-0.008	-0.511	0.956	0.472	0.019
C5	0.543	0.639	0.624	0.017	0.031	-0.016	0.618	-1.434	1.187	0.026
C6	1.030	-0.795	0.949	-0.059	-0.022	-0.035	5.309	3.054	-1.126	0.171
C7	1.486	-1.292	-0.469	-0.012	0.060	-0.091	2.114	-4.189	4.309	0.334
C8	0.407	-0.876	-1.288	0.030	0.035	0.033	-1.935	-0.450	-2.696	0.081
C9	0.730	-0.840	-2.777	0.034	0.023	0.035	-1.215	-1.328	-1.038	0.054
C10	1.906	-0.066	-3.105	0.014	-0.006	-0.029	-2.087	-1.221	0.611	0.020
N11	2.843	0.553	-3.258	-0.005	-0.018	-0.024	2.395	1.536	-0.494	0.014
C12	0.046	0.445	-0.734	0.083	-0.003	0.047	-4.815	4.381	-3.356	0.285
O13	-0.712	1.311	-1.310	-0.057	0.022	0.069	2.859	-3.115	1.663	0.058
H14	-3.116	0.520	3.172	0.066	-0.025	0.076	0.764	1.444	-1.710	0.058
H15	-3.504	1.668	1.814	-0.021	-0.041	0.003	0.365	0.019	0.041	0.004
H16	-2.230	2.022	3.032	0.051	-0.053	-0.031	0.490	1.192	0.366	0.025
H17	-0.209	2.028	1.943	0.095	-0.009	-0.031	-0.686	-0.556	-0.070	0.029
H18	1.367	1.360	0.563	0.028	0.027	0.004	-0.011	-0.299	0.195	0.004
H19	0.358	-1.373	1.410	0.059	0.002	-0.017	-2.865	-2.028	1.271	0.097
H20	1.909	-0.701	1.642	-0.012	0.014	-0.040	-0.677	-0.290	-0.549	-0.013
H21	1.617	-2.443	-0.349	-0.006	-0.011	0.000	-0.317	1.743	-0.623	0.009
H22	2.495	-0.957	-0.709	0.051	-0.044	-0.007	-0.258	0.536	-0.223	0.018
H23	-0.514	-1.537	-1.161	-0.018	0.014	0.011	1.064	0.836	0.009	0.004
H24	0.852	-1.886	-3.209	-0.009	-0.021	-0.003	-0.095	1.236	0.692	0.014
H25	-0.157	-0.411	-3.259	-0.015	0.007	0.088	0.337	0.058	-0.219	0.012

Sum of the work: 1.500 eV. Energy above the relaxed shape: 1.490 eV

C#CCC(=O)/C=C/[C@H](O)CO:

atom	x (Å)	y (Å)	z (Å)	dx (Å)	dy (Å)	dz (Å)	Fx (eV/Å)	Fy (eV/Å)	Fz (eV/Å)	work (eV)
C1	0.057	1.152	2.625	0.105	-0.037	-0.041	-4.213	16.396	3.087	0.588
C2	0.275	0.089	2.424	0.020	0.050	-0.039	3.528	-14.686	-2.467	0.284
C3	0.676	-1.344	2.188	0.027	-0.002	-0.012	0.004	0.939	2.246	0.014
C4	1.539	-1.475	1.000	0.010	0.003	0.046	-4.445	2.646	-3.160	0.091
O5	2.623	-1.858	1.021	-0.014	0.102	-0.027	5.679	-2.392	0.943	0.174
C6	1.044	-0.984	-0.362	0.034	0.017	-0.021	-2.684	0.040	1.282	0.059
C7	-0.240	-0.636	-0.624	0.027	0.031	-0.080	-0.740	-1.357	4.045	0.193
C8	-0.799	-0.108	-1.854	0.003	-0.032	-0.039	4.457	4.995	1.959	0.111
O9	0.214	-0.031	-2.812	0.047	-0.040	0.020	-0.364	-0.198	-0.957	0.014
C10	-1.406	1.321	-1.538	-0.043	0.011	-0.033	1.800	-0.458	0.655	0.052
O11	-0.249	2.185	-1.177	0.070	-0.006	-0.051	-1.387	-1.490	1.227	0.075
H12	-0.311	2.242	2.843	0.003	0.046	-0.030	1.185	-2.948	-0.602	0.057
H13	1.271	-1.766	3.057	0.049	-0.028	0.022	-0.771	0.701	-0.875	0.038
H14	-0.212	-1.937	2.090	0.030	0.026	0.011	-0.514	-0.371	-0.132	0.013
H15	1.711	-1.001	-1.163	-0.019	-0.053	-0.017	1.325	0.050	-0.900	0.006
H16	-1.015	-0.745	0.272	-0.028	0.002	0.008	1.586	0.332	-1.900	0.029
H17	-1.549	-0.608	-2.162	0.063	0.096	0.032	-5.066	-4.008	-2.508	0.392
H18	0.641	0.812	-2.682	-0.027	-0.003	-0.020	0.259	0.422	0.112	0.005
H19	-2.173	1.182	-0.702	-0.037	-0.064	0.032	0.921	0.692	-1.221	0.059
H20	-1.754	1.751	-2.474	0.046	0.022	-0.066	-0.500	-0.018	0.260	0.020
H21	0.036	1.798	-0.308	0.010	-0.100	-0.031	-0.060	0.712	-1.095	0.019

Sum of the work: 2.295 eV. Energy above the relaxed shape: 2.218 eV